**Computed enthalpies of homolysis (gas phase, 298.15 K, from a machine-learned potential, ±0.5 kcal/mol)**

**COC(CCC#N)=NCc1ccc(C#N)cc1**

bond: radicals formed; enthalpy of homolysis (kcal/mol)
- C-C: COC(CCC#N)=NCc1cc[c]cc1 + [C]#N; 134.5
- C-C: [CH2]CC(=NCc1ccc(C#N)cc1)OC + [C]#N; 121.0
- C-H: COC(CCC#N)=NCc1c[c]c(C#N)cc1 + hydrogen atom ([H]); 114.2
- C-H: COC(CCC#N)=NCc1[c]cc(C#N)cc1 + hydrogen atom ([H]); 113.3
- C-H: [CH2]OC(CCC#N)=NCc1ccc(C#N)cc1 + hydrogen atom ([H]); 99.4
- C-O: methoxy radical (C[O]) + N#CCC[C]=NCc1ccc(C#N)cc1; 95.3
- C-C: CO[C]=NCc1ccc(C#N)cc1 + [CH2]CC#N; 95.2
- C-H: COC([CH]CC#N)=NCc1ccc(C#N)cc1 + hydrogen atom ([H]); 94.3
- C-C: [CH2]N=C(CCC#N)OC + N#Cc1cc[c]cc1; 93.4
- C-H: COC(C[CH]C#N)=NCc1ccc(C#N)cc1 + hydrogen atom ([H]); 93.0
- C-H: COC(CCC#N)=N[CH]c1ccc(C#N)cc1 + hydrogen atom ([H]); 78.3
- C-C: [CH2]C(=NCc1ccc(C#N)cc1)OC + [CH2]C#N; 75.9
- C-O: methyl radical ([CH3]) + N#CCCC([O])=NCc1ccc(C#N)cc1; 72.3
- C-N: COC(=[N])CCC#N + [CH2]c1ccc(C#N)cc1; 68.0

**COC(CCC(=O)O)=NCF**

- O-H: COC(CCC([O])=O)=NCF + hydrogen atom ([H]); 110.3
- C-O: COC(CC[C]=O)=NCF + hydroxyl radical ([OH]); 109.8
- C-F: [CH2]N=C(CCC(=O)O)OC + fluorine atom ([F]); 105.6
- C-H: [CH2]OC(CCC(=O)O)=NCF + hydrogen atom ([H]); 99.6
- C-O: methoxy radical (C[O]) + O=C(O)CC[C]=NCF; 97.6
- C-C: CO[C]=NCF + [CH2]CC(=O)O; 96.2
- C-H: COC(C[CH]C(=O)O)=NCF + hydrogen atom ([H]); 95.7
- C-C: [CH2]CC(=NCF)OC + O=[C]O; 94.4
- C-H: COC([CH]CC(=O)O)=NCF + hydrogen atom ([H]); 94.1
- C-H: COC(CCC(=O)O)=N[CH]F + hydrogen atom ([H]); 88.9
- C-N: COC(=[N])CCC(=O)O + [CH2]F; 85.5
- C-C: [CH2]C(=NCF)OC + [CH2]C(=O)O; 81.0
- C-O: methyl radical ([CH3]) + [O]C(CCC(=O)O)=NCF; 72.6

**COC(CCCl)=NCCF**

- C-F: [CH2]CN=C(CCCl)OC + fluorine atom ([F]); 114.3
- C-H: COC(CCCl)=NC[CH]F + hydrogen atom ([H]); 101.2
- C-H: [CH2]OC(CCCl)=NCCF + hydrogen atom ([H]); 99.2
- C-H: COC(C[CH]Cl)=NCCF + hydrogen atom ([H]); 98.1
- C-O: methoxy radical (C[O]) + FCCN=[C]CCCl; 96.6
- C-C: CO[C]=NCCF + [CH2]CCl; 94.5
- C-H: COC([CH]CCl)=NCCF + hydrogen atom ([H]); 93.7
- C-H: COC(CCCl)=N[CH]CF + hydrogen atom ([H]); 89.7
- C-Cl: [CH2]CC(=NCCF)OC + chlorine atom ([Cl]); 85.3
- C-C: [CH2]C(=NCCF)OC + [CH2]Cl; 82.5
- C-C: [CH2]N=C(CCCl)OC + [CH2]F; 82.4
- C-N: COC(=[N])CCCl + [CH2]CF; 82.3
- C-O: methyl radical ([CH3]) + [O]C(CCCl)=NCCF; 73.4

**COC(CCCl)=NC[Si](C)(C)C**

- C-H: [CH2][Si](C)(C)CN=C(CCCl)OC + hydrogen atom ([H]); 101.2
- C-H: [CH2]OC(CCCl)=NC[Si](C)(C)C + hydrogen atom ([H]); 98.7
- C-H: COC(C[CH]Cl)=NC[Si](C)(C)C + hydrogen atom ([H]); 97.9
- C-O: methoxy radical (C[O]) + C[Si](C)(C)CN=[C]CCCl; 94.8
- C-C: CO[C]=NC[Si](C)(C)C + [CH2]CCl; 93.5
- C-Si: COC(CCCl)=NC[Si](C)C + methyl radical ([CH3]); 93.5
- C-H: COC([CH]CCl)=NC[Si](C)(C)C + hydrogen atom ([H]); 92.0
- C-H: COC(CCCl)=N[CH][Si](C)(C)C + hydrogen atom ([H]); 87.7
- C-Cl: [CH2]CC(=NC[Si](C)(C)C)OC + chlorine atom ([Cl]); 85.0
- C-C: [CH2]C(=NC[Si](C)(C)C)OC + [CH2]Cl; 80.6
- C-Si: [CH2]N=C(CCCl)OC + C[Si](C)C; 79.2
- C-N: COC(=[N])CCCl + [CH2][Si](C)(C)C; 77.3
- C-O: methyl radical ([CH3]) + C[Si](C)(C)CN=C([O])CCCl; 64.8

**COC(CCF)=NCCC(=O)O**

- C-F: [CH2]CC(=NCCC(=O)O)OC + fluorine atom ([F]); 112.4
- O-H: COC(CCF)=NCCC([O])=O + hydrogen atom ([H]); 109.3
- C-O: COC(CCF)=NCC[C]=O + hydroxyl radical ([OH]); 109.3
- C-H: COC(C[CH]F)=NCCC(=O)O + hydrogen atom ([H]); 100.4
- C-H: [CH2]OC(CCF)=NCCC(=O)O + hydrogen atom ([H]); 98.3
- C-O: methoxy radical (C[O]) + O=C(O)CCN=[C]CCF; 96.2
- C-H: COC(CCF)=NC[CH]C(=O)O + hydrogen atom ([H]); 95.0
- C-C: CO[C]=NCCC(=O)O + [CH2]CF; 94.9
- C-C: [CH2]CN=C(CCF)OC + O=[C]O; 94.8
- C-H: COC([CH]CF)=NCCC(=O)O + hydrogen atom ([H]); 93.5
- C-H: COC(CCF)=N[CH]CC(=O)O + hydrogen atom ([H]); 89.1
- C-C: [CH2]C(=NCCC(=O)O)OC + [CH2]F; 84.8
- C-N: COC(=[N])CCF + [CH2]CC(=O)O; 81.3
- C-C: [CH2]N=C(CCF)OC + [CH2]C(=O)O; 76.5
- C-O: methyl radical ([CH3]) + [O]C(CCF)=NCCC(=O)O; 72.8

**COC(CCO)=NCOC(F)(F)F**

- C-F: COC(CCO)=NCO[C](F)F + fluorine atom ([F]); 127.5
- O-H: COC(CC[O])=NCOC(F)(F)F + hydrogen atom ([H]); 105.7
- C-O: COC(CCO)=NC[O] + F[C](F)F; 102.4
- C-H: [CH2]OC(CCO)=NCOC(F)(F)F + hydrogen atom ([H]); 98.8
- C-C: CO[C]=NCOC(F)(F)F + [CH2]CO; 95.9
- C-O: methoxy radical (C[O]) + OCC[C]=NCOC(F)(F)F; 95.9
- C-O: [CH2]CC(=NCOC(F)(F)F)OC + hydroxyl radical ([OH]); 95.1
- C-H: COC(C[CH]O)=NCOC(F)(F)F + hydrogen atom ([H]); 94.5
- C-H: COC([CH]CO)=NCOC(F)(F)F + hydrogen atom ([H]); 93.3
- C-O: [CH2]N=C(CCO)OC + [O]C(F)(F)F; 89.5
- C-H: COC(CCO)=N[CH]OC(F)(F)F + hydrogen atom ([H]); 87.6
- C-C: [CH2]C(=NCOC(F)(F)F)OC + [CH2]O; 81.3
- C-N: COC(=[N])CCO + [CH2]OC(F)(F)F; 81.2
- C-O: methyl radical ([CH3]) + [O]C(CCO)=NCOC(F)(F)F; 73.7